Bond dissociation enthalpy by substituent (computed, isolated molecules, 298.15 K, from a machine-learned potential, ±0.6 kcal/mol)

| substituent | molecule | product | bond dissociation enthalpy (kcal/mol) |
| --- | --- | --- | --- |
| formyl | O=CCNc1cccc(C=O)c1 | O=C[CH]Nc1cccc(C=O)c1 + [H] | 74.5 |
| vinyl | C=CCNc1cccc(C=O)c1 | C=C[CH]Nc1cccc(C=O)c1 + [H] | 78.0 |
| methoxycarbonyl | COC(=O)CNc1cccc(C=O)c1 | COC(=O)[CH]Nc1cccc(C=O)c1 + [H] | 79.5 |
| carboxy | O=Cc1cccc(NCC(=O)O)c1 | O=Cc1cccc(N[CH]C(=O)O)c1 + [H] | 79.5 |
| phenyl | O=Cc1cccc(NCc2ccccc2)c1 | O=Cc1cccc(N[CH]c2ccccc2)c1 + [H] | 80.5 |
| ethynyl | C#CCNc1cccc(C=O)c1 | C#C[CH]Nc1cccc(C=O)c1 + [H] | 80.9 |
| carbamoyl | NC(=O)CNc1cccc(C=O)c1 | NC(=O)[CH]Nc1cccc(C=O)c1 + [H] | 81.5 |
| cyano | N#CCNc1cccc(C=O)c1 | N#C[CH]Nc1cccc(C=O)c1 + [H] | 82.3 |
| nitro | O=Cc1cccc(NC[N+](=O)[O-])c1 | O=Cc1cccc(N[CH][N+](=O)[O-])c1 + [H] | 83.5 |
| methylsulfonyl | CS(=O)(=O)CNc1cccc(C=O)c1 | CS(=O)(=O)[CH]Nc1cccc(C=O)c1 + [H] | 88.2 |
| methylthio | CSCNc1cccc(C=O)c1 | CS[CH]Nc1cccc(C=O)c1 + [H] | 88.5 |
| mercapto | O=Cc1cccc(NCS)c1 | O=Cc1cccc(N[CH]S)c1 + [H] | 89.6 |
| aminomethyl | NCCNc1cccc(C=O)c1 | NC[CH]Nc1cccc(C=O)c1 + [H] | 90.3 |
| trifluoromethyl | O=Cc1cccc(NCC(F)(F)F)c1 | O=Cc1cccc(N[CH]C(F)(F)F)c1 + [H] | 90.7 |
| cyclopropyl | O=Cc1cccc(NCC2CC2)c1 | O=Cc1cccc(N[CH]C2CC2)c1 + [H] | 90.7 |
| dimethylamino | CN(C)CNc1cccc(C=O)c1 | CN(C)[CH]Nc1cccc(C=O)c1 + [H] | 90.8 |
| hydroxymethyl | O=Cc1cccc(NCCO)c1 | O=Cc1cccc(N[CH]CO)c1 + [H] | 90.9 |
| methyl | CCNc1cccc(C=O)c1 | C[CH]Nc1cccc(C=O)c1 + [H] | 91.2 |
| ethyl | CCCNc1cccc(C=O)c1 | CC[CH]Nc1cccc(C=O)c1 + [H] | 91.4 |
| isopropyl | CC(C)CNc1cccc(C=O)c1 | CC(C)[CH]Nc1cccc(C=O)c1 + [H] | 91.5 |
| amino | NCNc1cccc(C=O)c1 | N[CH]Nc1cccc(C=O)c1 + [H] | 91.6 |
| tert-butyl | CC(C)(C)CNc1cccc(C=O)c1 | CC(C)(C)[CH]Nc1cccc(C=O)c1 + [H] | 91.6 |
| benzyl | O=Cc1cccc(NCCc2ccccc2)c1 | O=Cc1cccc(N[CH]Cc2ccccc2)c1 + [H] | 91.7 |
| H | CNc1cccc(C=O)c1 | [CH2]Nc1cccc(C=O)c1 + [H] | 91.9 |
| methoxy | COCNc1cccc(C=O)c1 | CO[CH]Nc1cccc(C=O)c1 + [H] | 93.6 |
| hydroxy | O=Cc1cccc(NCO)c1 | O=Cc1cccc(N[CH]O)c1 + [H] | 94.5 |
| acetamido | CC(=O)NCNc1cccc(C=O)c1 | CC(=O)N[CH]Nc1cccc(C=O)c1 + [H] | 94.9 |
| chloro | O=Cc1cccc(NCCl)c1 | O=Cc1cccc(N[CH]Cl)c1 + [H] | 95.0 |
| bromo | O=Cc1cccc(NCBr)c1 | O=Cc1cccc(N[CH]Br)c1 + [H] | 96.2 |
| acetoxy | CC(=O)OCNc1cccc(C=O)c1 | CC(=O)O[CH]Nc1cccc(C=O)c1 + [H] | 97.6 |
| fluoro | O=Cc1cccc(NCF)c1 | O=Cc1cccc(N[CH]F)c1 + [H] | 98.8 |

| substituent | molecule | product | bond dissociation enthalpy (kcal/mol) |
| --- | --- | --- | --- |
| hydroxymethyl | CC(CCCO)ON=O | CC([CH]CCO)ON=O + [H] | 98.8 |
| H | CCC(C)ON=O | C[CH]C(C)ON=O + [H] | 99.5 |
| ethyl | CCCCC(C)ON=O | CCC[CH]C(C)ON=O + [H] | 99.8 |
| aminomethyl | CC(CCCN)ON=O | CC([CH]CCN)ON=O + [H] | 99.8 |
| vinyl | C=CCCC(C)ON=O | C=CC[CH]C(C)ON=O + [H] | 100.2 |
| amino | CC(CCN)ON=O | CC([CH]CN)ON=O + [H] | 100.7 |
| ethynyl | C#CCCC(C)ON=O | C#CC[CH]C(C)ON=O + [H] | 101.1 |
| carbamoyl | CC(CCC(N)=O)ON=O | CC([CH]CC(N)=O)ON=O + [H] | 101.4 |

| substituent | molecule | product | bond dissociation enthalpy (kcal/mol) |
| --- | --- | --- | --- |
| formyl | NC(=O)COC(=O)C(O)C=O | NC(=O)CO[C]=O + O=C[CH]O | 72.6 |
| vinyl | C=CC(O)C(=O)OCC(N)=O | C=C[CH]O + NC(=O)CO[C]=O | 74.4 |
| acetyl | CC(=O)C(O)C(=O)OCC(N)=O | CC(=O)[CH]O + NC(=O)CO[C]=O | 74.5 |
| ethynyl | C#CC(O)C(=O)OCC(N)=O | C#C[CH]O + NC(=O)CO[C]=O | 76.2 |
| methoxycarbonyl | COC(=O)C(O)C(=O)OCC(N)=O | COC(=O)[CH]O + NC(=O)CO[C]=O | 76.4 |
| nitro | NC(=O)COC(=O)C(O)[N+](=O)[O-] | NC(=O)CO[C]=O + O=[N+]([O-])[CH]O | 77.7 |
| carboxy | NC(=O)COC(=O)C(O)C(=O)O | NC(=O)CO[C]=O + O=C(O)[CH]O | 78.2 |
| cyano | N#CC(O)C(=O)OCC(N)=O | N#C[CH]O + NC(=O)CO[C]=O | 78.9 |
| phenyl | NC(=O)COC(=O)C(O)c1ccccc1 | NC(=O)CO[C]=O + O[CH]c1ccccc1 | 80.4 |
| carbamoyl | NC(=O)COC(=O)C(O)C(N)=O | NC(=O)CO[C]=O + NC(=O)[CH]O | 82.6 |
| mercapto | NC(=O)COC(=O)C(O)S | NC(=O)CO[C]=O + O[CH]S | 87.0 |
| methylsulfonyl | CS(=O)(=O)C(O)C(=O)OCC(N)=O | CS(=O)(=O)[CH]O + NC(=O)CO[C]=O | 87.9 |
| trifluoromethyl | NC(=O)COC(=O)C(O)C(F)(F)F | NC(=O)CO[C]=O + O[CH]C(F)(F)F | 87.9 |
| acetamido | CC(=O)NC(O)C(=O)OCC(N)=O | CC(=O)N[CH]O + NC(=O)CO[C]=O | 88.1 |
| methylthio | CSC(O)C(=O)OCC(N)=O | CS[CH]O + NC(=O)CO[C]=O | 88.6 |
| chloro | NC(=O)COC(=O)C(O)Cl | NC(=O)CO[C]=O + O[CH]Cl | 89.1 |
| cyclopropyl | NC(=O)COC(=O)C(O)C1CC1 | NC(=O)CO[C]=O + O[CH]C1CC1 | 89.6 |
| dimethylamino | CN(C)C(O)C(=O)OCC(N)=O | CN(C)[CH]O + NC(=O)CO[C]=O | 90.1 |
| bromo | NC(=O)COC(=O)C(O)Br | NC(=O)CO[C]=O + O[CH]Br | 90.3 |
| methyl | CC(O)C(=O)OCC(N)=O | C[CH]O + NC(=O)CO[C]=O | 90.4 |
| acetoxy | CC(=O)OC(O)C(=O)OCC(N)=O | CC(=O)O[CH]O + NC(=O)CO[C]=O | 90.4 |
| tert-butyl | CC(C)(C)C(O)C(=O)OCC(N)=O | CC(C)(C)[CH]O + NC(=O)CO[C]=O | 90.7 |
| amino | NC(=O)COC(=O)C(N)O | NC(=O)CO[C]=O + N[CH]O | 90.8 |
| methoxy | COC(O)C(=O)OCC(N)=O | CO[CH]O + NC(=O)CO[C]=O | 91.0 |
| H | NC(=O)COC(=O)CO | NC(=O)CO[C]=O + [CH2]O | 91.0 |
| fluoro | NC(=O)COC(=O)C(O)F | NC(=O)CO[C]=O + O[CH]F | 91.1 |
| ethyl | CCC(O)C(=O)OCC(N)=O | CC[CH]O + NC(=O)CO[C]=O | 91.4 |
| isopropyl | CC(C)C(O)C(=O)OCC(N)=O | CC(C)[CH]O + NC(=O)CO[C]=O | 91.5 |
| benzyl | NC(=O)COC(=O)C(O)Cc1ccccc1 | NC(=O)CO[C]=O + O[CH]Cc1ccccc1 | 92.3 |
| hydroxy | NC(=O)COC(=O)C(O)O | NC(=O)CO[C]=O + O[CH]O | 92.4 |
| aminomethyl | NCC(O)C(=O)OCC(N)=O | NC[CH]O + NC(=O)CO[C]=O | 93.4 |
| hydroxymethyl | NC(=O)COC(=O)C(O)CO | NC(=O)CO[C]=O + O[CH]CO | 93.6 |